Distorted molecules: calculated positions (Å) and forces (eV/Å, ±0.009); atoms in the order of the SMILES, hydrogens last

**C=C[C@H](CN)C[C@@H](C=C)[N+](=O)[O-]**

Energy above the relaxed shape: 2.435 eV

atom x y z Fx Fy Fz
C1 -0.351 2.937 1.733 -2.369 5.715 4.958
C2 -0.029 2.070 0.911 3.314 -4.346 -6.691
C3 0.216 0.615 1.142 -1.761 -1.823 2.015
C4 1.633 0.161 0.928 2.116 4.567 0.243
N5 1.821 -1.146 1.138 2.615 -9.024 3.146
C6 -0.789 -0.327 0.370 -0.110 1.708 1.286
C7 -0.461 -0.555 -1.049 1.469 -3.433 -1.632
C8 -1.461 -1.518 -1.693 2.865 0.686 1.131
C9 -1.066 -2.714 -2.062 -2.970 -2.782 -2.359
N10 -0.445 0.646 -1.888 8.145 -1.345 0.295
O11 -1.400 1.259 -1.956 -5.543 3.608 -0.968
O12 0.721 1.004 -2.356 -2.789 -0.939 0.771
H13 -0.629 2.664 2.751 0.160 0.012 -0.085
H14 -0.443 4.037 1.534 0.147 -1.318 -0.086
H15 0.294 2.348 -0.157 -0.637 -0.059 1.542
H16 -0.045 0.310 2.226 0.451 0.925 -1.186
H17 2.362 0.726 1.571 -0.906 0.543 -0.373
H18 1.973 0.362 -0.079 -0.199 0.367 -0.492
H19 2.836 -1.610 1.006 -2.854 2.155 -0.284
H20 1.683 -1.547 2.159 -0.253 1.694 -2.463
H21 -1.770 0.154 0.461 0.015 -0.135 -0.129
H22 -0.863 -1.277 0.902 0.222 -0.004 -0.384
H23 0.550 -1.056 -1.188 -1.167 0.961 0.411
H24 -2.418 -1.140 -1.714 -2.156 0.322 -0.364
H25 -1.874 -3.409 -2.580 1.605 1.431 1.274
H26 -0.106 -3.187 -2.096 0.589 0.511 0.425

**OC[C@H](F)c1ccc(C(F)(F)F)cc1**

Energy above the relaxed shape: 0.668 eV

atom x y z Fx Fy Fz
O1 0.024 3.316 -2.681 -0.079 0.046 0.044
C2 0.372 2.269 -1.807 0.583 -0.554 -0.433
C3 -0.853 1.563 -1.262 3.763 -4.891 -3.753
F4 -1.498 2.399 -0.640 -4.997 6.366 4.817
C5 -0.490 0.418 -0.362 0.371 -0.547 -0.262
C6 -0.106 -0.798 -0.927 0.037 -0.052 0.091
C7 0.292 -1.854 -0.121 -0.016 -0.016 -0.025
C8 0.300 -1.696 1.261 -0.009 0.013 -0.002
C9 0.677 -2.854 2.136 0.027 0.043 -0.020
F10 1.593 -3.638 1.556 -0.008 -0.005 0.004
F11 1.179 -2.452 3.307 0.004 -0.004 0.017
F12 -0.380 -3.630 2.411 -0.021 -0.026 0.008
C13 -0.089 -0.491 1.833 0.016 -0.037 0.065
C14 -0.479 0.566 1.021 -0.033 0.016 -0.107
H15 -0.512 3.940 -2.187 0.011 0.039 -0.032
H16 0.970 1.560 -2.377 0.096 0.087 -0.032
H17 0.972 2.624 -0.963 -0.031 0.020 0.026
H18 -1.486 1.232 -2.086 0.278 -0.518 -0.450
H19 -0.121 -0.921 -2.003 -0.001 0.016 0.019
H20 0.591 -2.793 -0.561 0.006 -0.011 0.011
H21 -0.081 -0.377 2.908 0.002 -0.004 -0.023
H22 -0.786 1.504 1.459 0.004 0.019 0.040

**CN(C)CC(=O)O/N=C\C=O**

Energy above the relaxed shape: 3.662 eV

atom x y z Fx Fy Fz
C1 -0.624 0.824 -2.721 3.782 2.517 3.909
N2 -0.734 1.409 -1.340 -3.331 -0.599 0.352
C3 -2.179 1.473 -0.943 -0.069 1.305 -4.688
C4 -0.052 0.799 -0.255 2.347 0.055 0.823
C5 -0.243 -0.777 0.002 -1.891 3.577 -0.837
O6 -1.082 -1.424 -0.552 0.407 -0.546 -0.114
O7 0.478 -1.281 0.986 -0.157 -1.606 0.186
N8 1.353 -0.385 1.579 -1.896 2.208 -2.994
C9 1.957 -0.992 2.424 6.179 -3.011 7.327
C10 1.849 -2.507 2.926 12.472 7.546 7.282
O11 2.646 -2.999 3.820 -2.804 2.671 -3.601
H12 -0.969 -0.107 -2.695 -1.857 -3.762 -0.741
H13 0.443 0.824 -2.876 0.556 -0.461 -0.310
H14 -0.946 1.532 -3.376 -1.721 1.465 -1.846
H15 -2.643 2.137 -1.749 0.397 -0.287 1.338
H16 -2.237 1.897 -0.019 -0.287 1.355 2.419
H17 -2.855 0.635 -0.996 0.548 -1.234 0.127
H18 1.000 0.897 -0.557 0.166 -0.171 0.547
H19 -0.125 1.475 0.738 -0.156 -1.867 -2.207
H20 2.844 -0.446 3.090 -2.536 -1.119 -1.987
H21 1.214 -3.032 2.633 -10.150 -8.036 -4.987